Geometry and vibrations (calculated, isolated molecules, Å, at the energy minimum)

**O=S(=O)(c1cccc(O)c1)[C@H]1CCC[C@]23CC[C@H]2[C@H](NO)S[C@@H]13, C16H21NO4S2**

44
O=S(=O)(c1cccc(O)c1)[C@H]1CCC[C@]23CC[C@H]2[C@H](NO)S[C@@H]13
H 0.3725 2.6252 -1.5838
C -1.6781 -1.8484 -0.6317
S 0.6954 2.0817 1.1766
H 0.9879 -3.8198 -0.4764
H 0.0732 -1.6130 1.4657
C 2.2616 2.1248 -2.5114
O 1.3846 2.7381 2.2515
C -1.4888 -0.6972 0.4020
H -1.1928 -5.0085 -0.0096
H -2.7103 0.9967 -0.3974
C 1.8221 1.9269 -0.1709
C 3.5527 1.6480 -2.2997
H -1.8452 -0.8345 -2.6128
H -0.3737 -0.4116 3.5668
C 3.1139 1.4741 0.0681
O -0.7382 -4.6696 -0.7835
C -1.9109 0.3212 -0.6947
H 1.4228 0.1521 2.1545
H -1.0862 0.9108 -1.0795
H 4.9811 0.9739 -0.8590
C -0.3124 -2.3918 -1.0442
S 0.9219 -1.1149 -0.6622
O 1.9121 2.4320 -3.7895
C 0.4307 0.3999 1.7707
H -0.3209 1.3421 3.5682
H -2.6496 0.4871 3.4207
H -0.2661 -2.6067 -2.1153
H 4.2129 1.5404 -3.1479
H -2.3151 -2.6771 -0.3237
C -2.3029 -0.8475 -1.6239
H -2.2361 1.4213 1.9923
O -0.5276 2.6410 0.6722
C -2.0267 0.4935 2.5255
H 3.4407 1.2554 1.0741
C -2.3760 -0.6972 1.6343
N 0.0298 -3.5735 -0.2491
H -3.4275 -0.6595 1.3414
H 1.0048 2.7448 -3.8022
C -0.5587 0.4743 2.9537
H -2.2254 -1.6322 2.1848
C -0.0316 -0.7181 0.8430
C 1.3835 2.2645 -1.4449
H -3.3769 -0.9793 -1.7371
C 3.9735 1.3306 -1.0157

Vibrational wavenumbers, cm⁻¹: 26, 39, 51, 63, 86, 110, 134, 137, 160, 194, 202, 215, 227, 236, 252, 254, 292, 300, 325, 330, 350, 356, 381, 391, 406, 438, 446, 467, 475, 510, 522, 537, 577, 584, 607, 635, 673, 694, 718, 733, 754, 778, 784, 800, 841, 856, 878, 885, 892, 902, 913, 917, 952, 956, 975, 990, 993, 1010, 1014, 1031, 1045, 1079, 1090, 1093, 1106, 1113, 1122, 1130, 1139, 1172, 1178, 1182, 1194, 1202, 1212, 1241, 1247, 1261, 1270, 1278, 1280, 1286, 1295, 1313, 1316, 1333, 1341, 1345, 1354, 1366, 1370, 1376, 1383, 1386, 1401, 1465, 1470, 1482, 1487, 1492, 1495, 1502, 1526, 1642, 1652, 3009, 3016, 3033, 3037, 3052, 3059, 3061, 3067, 3082, 3086, 3099, 3106, 3117, 3162, 3186, 3195, 3208, 3216, 3484, 3834, 3839
Zero-point energy: 225.8 kcal/mol
Entropy at 298.15 K (vibrations below 60 cm^-1 counted as 60): 617.6 J/(mol K)
Rotational constants (GHz): 0.313, 0.211, 0.163

**O=S(=O)(c1cccc2ccccc12)c1cccc2cnoc12, C17H11NO3S**

33
O=S(=O)(c1cccc2ccccc12)c1cccc2cnoc12
C -0.6823 -0.9995 2.5279
C 2.8859 -2.6117 1.1656
C 1.5992 -2.3358 1.7277
H 3.4207 -3.5448 1.1054
H 2.4455 2.7484 -2.3831
O 2.5412 -0.4799 0.8834
H -3.9033 -0.3084 -1.0210
C -2.0437 0.5727 -0.4970
C 1.4586 -0.9710 1.5097
H -1.5733 -0.4750 2.8436
H -1.3468 -2.9050 3.2608
H 0.6890 -4.1222 2.5429
C 0.5881 -3.0613 2.3657
C 1.5384 2.3057 -1.9993
C 0.3152 -0.2714 1.9012
C -0.5466 -2.3781 2.7629
C 1.3648 2.1749 -0.6070
O -1.1676 1.8245 2.1251
H 0.6932 1.9392 -3.9219
N 3.4385 -1.5432 0.6726
C -1.6221 0.8047 -3.2504
C 0.2134 1.6228 -0.1021
H 2.1343 2.4973 0.0784
O 1.2968 2.1027 2.2053
H -3.5320 -0.1131 -3.4681
S 0.1385 1.4689 1.6561
C -2.9854 0.1267 -1.3900
H -2.2366 0.5073 0.5615
C -0.6272 1.2710 -2.3571
H -1.4499 0.9053 -4.3138
C -2.7775 0.2397 -2.7798
C 0.5658 1.8566 -2.8503
C -0.8326 1.1519 -0.9550

Vibrational wavenumbers, cm⁻¹: 19, 35, 44, 98, 127, 155, 172, 187, 211, 243, 262, 287, 298, 316, 341, 410, 434, 461, 471, 495, 521, 530, 548, 568, 570, 589, 622, 632, 636, 653, 698, 747, 762, 784, 803, 804, 817, 842, 849, 880, 888, 889, 922, 948, 953, 978, 987, 996, 1000, 1000, 1004, 1046, 1074, 1087, 1154, 1164, 1170, 1187, 1188, 1205, 1225, 1237, 1244, 1272, 1292, 1327, 1372, 1375, 1383, 1401, 1420, 1436, 1471, 1493, 1501, 1549, 1553, 1617, 1637, 1642, 1653, 1671, 3178, 3180, 3191, 3196, 3204, 3206, 3206, 3216, 3221, 3236, 3252
Zero-point energy: 152.7 kcal/mol
Entropy at 298.15 K (vibrations below 60 cm^-1 counted as 60): 536.2 J/(mol K)
Rotational constants (GHz): 0.406, 0.230, 0.218

**O=S(=O)(c1ccccc1)[C@H](Oc1ccccc1)C1CCCCCC1, C20H24O3S**

48
O=S(=O)(c1ccccc1)[C@H](Oc1ccccc1)C1CCCCCC1
C -0.7502 1.4635 -2.7739
O -0.7710 -2.3407 -2.0879
H 1.4945 0.8243 1.0154
H 3.9592 -0.0742 1.6167
C -2.3305 1.8228 1.9928
H -0.2919 3.4177 -3.5226
H 0.0548 -2.4647 1.8553
H 1.1699 -1.3060 -3.2269
H 1.7544 -2.1522 3.4177
H 2.5632 0.3601 -4.4554
C 3.0344 -1.9957 1.6861
H 2.8174 -0.9960 -1.0479
C 1.8605 -1.5116 2.5410
C 0.5057 -1.4693 1.8325
C 0.8741 -0.2689 -3.2951
C 0.0314 2.3892 -3.4531
O -1.2694 0.5859 0.3116
H 0.8738 -1.8421 -0.2481
H -1.5754 -1.4600 0.4244
H 3.4416 0.5855 -0.6400
C -3.4300 2.1117 2.7892
S -1.2676 -1.0250 -1.7979
C -0.3114 0.1444 -2.6975
H -1.4094 2.3819 2.0758
C -4.6613 0.3380 1.7364
H 2.7100 -2.7898 1.0066
H -5.4515 1.5853 3.2945
H 3.7833 -2.4435 2.3414
C -4.5984 1.3645 2.6700
O -2.6540 -0.7088 -1.9938
C -2.4050 0.7852 1.0689
H -5.5705 -0.2355 1.6234
C 0.5363 -1.0060 0.3694
C 2.8913 -0.2668 -0.2351
C 1.6429 0.6653 -3.9787
H 2.1064 -0.5186 2.9248
H -3.6449 -0.7182 0.1600
C 1.4769 0.1836 0.1303
H 1.8262 2.7146 -4.5811
C 1.2247 1.9905 -4.0502
C -3.5709 0.0435 0.9212
H -1.6847 1.7455 -2.3113
H -0.1630 -0.8113 2.3956
C -0.9093 -0.7250 -0.0410
H 1.0939 0.8051 -0.6774
H -3.3695 2.9145 3.5102
C 3.7076 -0.8670 0.9057
H 4.6553 -1.2257 0.4983

Vibrational wavenumbers, cm⁻¹: 18, 23, 45, 47, 50, 60, 74, 111, 155, 163, 180, 184, 188, 216, 249, 261, 279, 300, 316, 333, 366, 382, 408, 415, 420, 444, 468, 477, 508, 523, 549, 562, 591, 621, 623, 675, 702, 705, 710, 746, 766, 770, 802, 824, 839, 843, 852, 861, 864, 904, 918, 923, 951, 966, 983, 996, 998, 1001, 1014, 1016, 1019, 1026, 1044, 1045, 1048, 1063, 1079, 1098, 1100, 1113, 1121, 1139, 1160, 1170, 1177, 1179, 1193, 1197, 1205, 1225, 1237, 1260, 1264, 1291, 1306, 1314, 1317, 1326, 1330, 1345, 1352, 1357, 1359, 1370, 1378, 1389, 1394, 1400, 1406, 1414, 1480, 1487, 1490, 1491, 1495, 1496, 1502, 1514, 1516, 1530, 1631, 1636, 1639, 1647, 3014, 3014, 3015, 3021, 3030, 3031, 3040, 3047, 3059, 3062, 3067, 3073, 3080, 3105, 3185, 3187, 3192, 3198, 3202, 3205, 3211, 3213, 3217, 3221
Zero-point energy: 254.0 kcal/mol
Entropy at 298.15 K (vibrations below 60 cm^-1 counted as 60): 637.4 J/(mol K)
Rotational constants (GHz): 0.266, 0.194, 0.143

**O=S(=O)(c1ccccc1)[C@]1(Cl)CC[C@H](NO)N1CO, C11H15ClN2O4S**

34
O=S(=O)(c1ccccc1)[C@]1(Cl)CC[C@H](NO)N1CO
S 0.0439 -0.6518 -1.0434
H 0.6828 0.1045 2.0750
Cl 1.4173 1.7373 -0.0108
H 0.7125 -2.7335 0.7589
C 2.7276 -1.0177 -1.3793
O -4.1368 1.2863 0.0298
C 2.8379 -3.0413 0.5458
H -3.7872 0.9358 1.8872
H 4.8282 -1.3515 -1.6237
C -0.2788 0.2312 1.5878
H -0.6234 2.3606 -1.8503
C -1.5650 2.1156 -1.3610
N -1.2728 1.4839 -0.1015
O 0.1119 -0.0739 -2.3604
C 1.5872 -1.4133 -0.6871
H -1.7175 0.9174 3.0832
H -2.4224 2.7298 1.1023
C 3.9878 -2.6482 -0.1316
C -1.1727 1.2959 2.2207
H 4.9293 -3.1323 0.0853
O -2.3807 1.3426 -2.2173
H -0.8090 -0.7193 1.5514
O -1.0046 -1.5738 -0.7262
N -3.2478 0.7895 1.0397
C -0.1228 0.7387 0.1572
H -2.1253 3.0232 -1.1527
H 2.6572 -0.2401 -2.1249
H 2.8832 -3.8323 1.2800
H -1.8064 0.6861 -2.6279
C 3.9332 -1.6443 -1.0946
H -0.5869 2.1615 2.5249
H -3.8059 0.8735 -0.7801
C 1.6240 -2.4250 0.2678
C -2.0980 1.6850 1.0760

Vibrational wavenumbers, cm⁻¹: 27, 49, 54, 73, 103, 106, 142, 173, 185, 199, 209, 233, 255, 273, 292, 305, 327, 350, 380, 407, 409, 446, 466, 487, 498, 535, 578, 597, 615, 621, 622, 697, 699, 733, 756, 789, 862, 873, 887, 926, 951, 968, 989, 997, 1015, 1016, 1017, 1042, 1045, 1060, 1073, 1090, 1100, 1113, 1130, 1178, 1179, 1198, 1205, 1236, 1251, 1271, 1328, 1332, 1343, 1346, 1350, 1358, 1368, 1393, 1413, 1426, 1456, 1480, 1482, 1494, 1499, 1515, 1535, 1632, 1636, 3023, 3075, 3076, 3084, 3130, 3140, 3156, 3189, 3200, 3207, 3215, 3221, 3491, 3716, 3770
Zero-point energy: 167.9 kcal/mol
Entropy at 298.15 K (vibrations below 60 cm^-1 counted as 60): 565.7 J/(mol K)
Rotational constants (GHz): 0.651, 0.226, 0.221

**O=S(=O)(c1ccccc1)[C@]1(Cl)CC[C@@H](NO)N1CO, C11H15ClN2O4S**

34
O=S(=O)(c1ccccc1)[C@]1(Cl)CC[C@@H](NO)N1CO
S 1.1643 0.4016 0.0619
H 1.1599 2.0114 2.4234
O 1.7535 -0.6386 -0.7324
Cl -1.4515 1.4445 0.8343
H -0.5942 2.7342 -1.4365
H -0.6888 -1.6505 0.5626
H -2.2377 -1.0165 0.0054
C 1.3530 -0.0177 1.7593
H 1.4704 1.4058 4.8169
H -2.1514 0.3841 -4.0057
O -3.3218 -0.2293 -2.5492
H -1.2036 2.2295 -3.0229
C -0.4986 1.9904 -2.2273
C 1.7078 -0.6900 4.4096
H -0.1489 -0.4564 -3.2695
H -1.7489 -2.3576 -1.9068
C 1.7556 -1.6815 3.4350
C -1.1777 -1.0877 -0.2295
C -0.9632 -1.6616 -1.6293
H 1.6449 -2.0957 1.3192
O 0.7689 2.0164 -2.8252
H 1.9394 -2.7089 3.7132
O 1.5954 1.7649 -0.1151
H 1.8493 -0.9522 5.4482
C -0.9850 -0.4513 -2.5691
H 1.4174 2.0589 -2.1127
H 0.0011 -2.1556 -1.6971
C 1.4928 0.6395 4.0561
C 1.3143 0.9856 2.7234
H -3.0841 0.4995 -1.9547
C -0.6450 0.3382 -0.3315
C 1.5804 -1.3486 2.0973
N -2.1835 -0.4160 -3.3797
N -0.8844 0.7110 -1.6716

Vibrational wavenumbers, cm⁻¹: 31, 38, 58, 72, 102, 117, 144, 157, 187, 197, 215, 228, 239, 264, 282, 312, 326, 345, 385, 409, 432, 451, 485, 501, 536, 551, 589, 606, 621, 624, 674, 701, 720, 744, 769, 786, 819, 864, 872, 915, 937, 954, 987, 998, 1015, 1017, 1019, 1037, 1045, 1071, 1090, 1100, 1107, 1120, 1138, 1165, 1178, 1188, 1198, 1223, 1236, 1266, 1311, 1327, 1331, 1344, 1355, 1355, 1390, 1397, 1405, 1419, 1455, 1481, 1484, 1491, 1502, 1507, 1514, 1631, 1635, 3058, 3080, 3085, 3103, 3111, 3137, 3162, 3190, 3199, 3206, 3214, 3220, 3460, 3646, 3762
Zero-point energy: 167.9 kcal/mol
Entropy at 298.15 K (vibrations below 60 cm^-1 counted as 60): 564.9 J/(mol K)
Rotational constants (GHz): 0.639, 0.228, 0.218

**O=S(=O)(c1ccccc1)[C@]12CC[C@H]1CC[C@H](C(F)F)C2, C15H18F2O2S**

38
O=S(=O)(c1ccccc1)[C@]12CC[C@H]1CC[C@H](C(F)F)C2
H 1.9475 -0.7483 3.5756
H -4.7224 -0.1571 -0.8532
H -2.6601 1.8702 -4.0169
H 3.6175 -0.9351 1.7295
C -3.8164 0.9331 -2.4673
C -0.3978 -1.4661 2.4641
H 1.6627 1.0823 -2.0103
H -1.0307 0.5695 0.7720
C -3.8090 0.0498 -1.3922
H 3.7120 1.2964 -0.6246
H 0.2754 1.6427 1.1817
O -0.2656 -2.2065 -0.4216
C -2.6267 -0.5738 -1.0102
S 0.0509 -1.0636 -1.2362
C -2.6458 1.1942 -3.1741
H 2.2425 -1.9843 1.4609
H -2.5974 -1.2679 -0.1823
H -0.1717 0.4824 3.1228
C 0.0328 0.5917 1.0114
H -0.0544 -2.2407 1.7875
C -1.4587 0.5743 -2.8050
H 2.1807 0.7814 2.7588
C 0.2925 -0.1261 2.3420
F -1.7390 -1.3032 2.2581
C 2.7578 1.1595 -0.1226
H 2.7363 1.7722 0.7776
C 1.7902 -0.2307 2.6304
H 0.9390 2.2832 -0.9043
C 0.8650 0.1453 -0.2001
F -0.2574 -1.9187 3.7442
C 2.3176 -0.2961 0.1576
C 2.5477 -0.9366 1.5112
H -0.5448 0.7398 -3.3574
H -4.7389 1.4133 -2.7613
H 2.6945 -0.9349 -0.6415
C 1.4794 1.3412 -0.9703
C -1.4620 -0.3002 -1.7214
O 0.8567 -1.2328 -2.4129

Vibrational wavenumbers, cm⁻¹: 29, 51, 61, 80, 87, 117, 164, 169, 186, 189, 229, 258, 298, 309, 320, 333, 364, 387, 405, 410, 430, 474, 480, 524, 546, 572, 592, 619, 621, 668, 686, 704, 733, 771, 795, 824, 862, 868, 885, 904, 937, 952, 955, 973, 1000, 1008, 1015, 1017, 1045, 1049, 1054, 1088, 1092, 1100, 1111, 1120, 1127, 1134, 1170, 1177, 1180, 1196, 1199, 1210, 1237, 1260, 1268, 1272, 1304, 1319, 1325, 1336, 1344, 1354, 1362, 1370, 1387, 1392, 1399, 1406, 1468, 1480, 1485, 1488, 1492, 1502, 1513, 1516, 1630, 1636, 3035, 3037, 3042, 3052, 3070, 3076, 3077, 3080, 3096, 3103, 3129, 3145, 3170, 3187, 3197, 3204, 3211, 3215
Zero-point energy: 195.3 kcal/mol
Entropy at 298.15 K (vibrations below 60 cm^-1 counted as 60): 557.0 J/(mol K)
Rotational constants (GHz): 0.486, 0.276, 0.214